# Bond dissociation enthalpies, calculated (gas phase, 298.15 K, some bonds left out, ±2 kJ/mol)

## CC(C=O)CCN(C)C

| bond | radicals formed | bond dissociation enthalpy (kJ/mol) |
| --- | --- | --- |
| C-C | methyl radical ([CH3]) + CN(C)CC[CH]C=O | 337 |
| C-C | C[CH]CCN(C)C + formyl radical ([CH]=O) | 349 |
| C-C | C[CH]C=O + [CH2]CN(C)C | 333 |
| C-C | [CH2]C(C)C=O + [CH2]N(C)C | 345 |
| C-N | [CH2]CC(C)C=O + C[N]C | 338 |
| C-N | C[N]CCC(C)C=O + methyl radical ([CH3]) | 330 |
| C-H | [CH2]C(C=O)CCN(C)C + hydrogen atom ([H]) | 425 |
| C-H | C[C](C=O)CCN(C)C + hydrogen atom ([H]) | 360 |
| C-H | CC([C]=O)CCN(C)C + hydrogen atom ([H]) | 375 |
| C-H | CC([CH]CN(C)C)C=O + hydrogen atom ([H]) | 418 |
| C-H | CC(C=O)C[CH]N(C)C + hydrogen atom ([H]) | 390 |
| C-H | [CH2]N(C)CCC(C)C=O + hydrogen atom ([H]) | 395 |

## CC(C=O)CC[N+](=O)[O-]

| bond | radicals formed | bond dissociation enthalpy (kJ/mol) |
| --- | --- | --- |
| C-C | methyl radical ([CH3]) + O=C[CH]CC[N+](=O)[O-] | 341 |
| C-C | C[CH]CC[N+](=O)[O-] + formyl radical ([CH]=O) | 346 |
| C-C | C[CH]C=O + [CH2]C[N+](=O)[O-] | 337 |
| C-C | [CH2]C(C)C=O + [CH2][N+](=O)[O-] | 383 |
| C-H | [CH2]C(C=O)CC[N+](=O)[O-] + hydrogen atom ([H]) | 426 |
| C-H | C[C](C=O)CC[N+](=O)[O-] + hydrogen atom ([H]) | 364 |
| C-H | CC([C]=O)CC[N+](=O)[O-] + hydrogen atom ([H]) | 378 |
| C-H | CC([CH]C[N+](=O)[O-])C=O + hydrogen atom ([H]) | 421 |
| C-H | CC(C=O)C[CH][N+](=O)[O-] + hydrogen atom ([H]) | 402 |
| C-N | [CH2]CC(C)C=O + O=[N+][O-] | 264 |

## CC(CCBr)C(=O)O

| bond | radicals formed | bond dissociation enthalpy (kJ/mol) |
| --- | --- | --- |
| C-C | methyl radical ([CH3]) + O=C(O)[CH]CCBr | 352 |
| C-C | C[CH]C(=O)O + [CH2]CBr | 337 |
| C-C | [CH2]C(C)C(=O)O + [CH2]Br | 381 |
| C-Br | [CH2]CC(C)C(=O)O + bromine atom ([Br]) | 301 |
| C-C | C[CH]CCBr + O=[C]O | 385 |
| C-O | CC([C]=O)CCBr + hydroxyl radical ([OH]) | 459 |
| C-H | [CH2]C(CCBr)C(=O)O + hydrogen atom ([H]) | 428 |
| C-H | C[C](CCBr)C(=O)O + hydrogen atom ([H]) | 383 |
| C-H | CC([CH]CBr)C(=O)O + hydrogen atom ([H]) | 411 |
| C-H | CC(C[CH]Br)C(=O)O + hydrogen atom ([H]) | 414 |
| O-H | CC(CCBr)C([O])=O + hydrogen atom ([H]) | 461 |

## CC(CCBr)C(N)=O

| bond | radicals formed | bond dissociation enthalpy (kJ/mol) |
| --- | --- | --- |
| C-C | C[CH]C(N)=O + [CH2]CBr | 344 |
| C-C | [CH2]C(C)C(N)=O + [CH2]Br | 386 |
| C-Br | [CH2]CC(C)C(N)=O + bromine atom ([Br]) | 306 |
| C-C | C[CH]CCBr + N[C]=O | 366 |
| C-N | CC([C]=O)CCBr + amino radical ([NH2]) | 419 |
| C-H | [CH2]C(CCBr)C(N)=O + hydrogen atom ([H]) | 429 |
| C-H | C[C](CCBr)C(N)=O + hydrogen atom ([H]) | 392 |
| C-H | CC([CH]CBr)C(N)=O + hydrogen atom ([H]) | 407 |
| C-H | CC(C[CH]Br)C(N)=O + hydrogen atom ([H]) | 416 |
| N-H | CC(CCBr)C([NH])=O + hydrogen atom ([H]) | 478 |